## Calculated vibrations of COc1cncc(CN[C@H]2CCC[C@H](C(C)(C)CN(C)C)O2)n1, C17H30N4O2 (isolated molecules, harmonic)

Frequencies (harmonic, cm-1): 21, 30, 39, 52, 62, 66, 76, 110, 120, 134, 160, 182, 190, 200, 236, 246, 249, 263, 264, 268, 276, 295, 299, 304, 317, 348, 353, 372, 419, 433, 452, 458, 467, 468, 477, 527, 560, 566, 610, 615, 655, 690, 701, 746, 767, 785, 826, 863, 878, 884, 907, 912, 922, 931, 944, 957, 982, 984, 1001, 1015, 1025, 1041, 1053, 1064, 1070, 1074, 1081, 1091, 1116, 1123, 1136, 1158, 1171, 1180, 1184, 1188, 1190, 1212, 1230, 1231, 1238, 1263, 1276, 1288, 1293, 1309, 1310, 1340, 1344, 1359, 1366, 1374, 1379, 1381, 1387, 1393, 1398, 1408, 1412, 1420, 1439, 1441, 1468, 1472, 1479, 1482, 1487, 1489, 1494, 1495, 1498, 1499, 1503, 1503, 1508, 1510, 1513, 1516, 1518, 1523, 1527, 1591, 1630, 2941, 2952, 2963, 3013, 3016, 3017, 3017, 3035, 3043, 3046, 3048, 3067, 3070, 3071, 3078, 3079, 3091, 3093, 3099, 3108, 3111, 3112, 3118, 3120, 3122, 3125, 3171, 3186, 3192, 3548
Zero-point energy: 1230.5 kJ/mol
Entropy at 298.15 K (vibrations below 60 cm^-1 counted as 60): 672.5 J/(mol K)
Rotational constants (GHz): 0.285, 0.259, 0.193